Bond strengths of Cc1ccc(C(CO)OP(=O)(O)O)cc1, computed (gas phase, 298.15 K, from a machine-learned potential, ±3 kJ/mol)

bond: radicals formed, bond dissociation enthalpy (kJ/mol)
- C-C: [CH3] + O=P(O)(O)OC(CO)c1cc[c]cc1, 430
- C-C: Cc1cc[c]cc1 + O=P(O)(O)O[CH]CO, 432
- C-C: Cc1ccc([CH]OP(=O)(O)O)cc1 + [CH2]O, 331
- C-O: [CH2]C(OP(=O)(O)O)c1ccc(C)cc1 + [OH], 412
- C-O: Cc1ccc([CH]CO)cc1 + [O]P(=O)(O)O, 364
- O-P: Cc1ccc(C([O])CO)cc1 + O=[P](O)O, 485
- O-P: Cc1ccc(C(CO)O[P](=O)O)cc1 + [OH], 526
- C-H: [CH2]c1ccc(C(CO)OP(=O)(O)O)cc1 + [H], 372
- C-H: Cc1[c]cc(C(CO)OP(=O)(O)O)cc1 + [H], 471
- C-H: Cc1c[c]c(C(CO)OP(=O)(O)O)cc1 + [H], 467
- C-H: Cc1ccc([C](CO)OP(=O)(O)O)cc1 + [H], 373
- C-H: Cc1ccc(C([CH]O)OP(=O)(O)O)cc1 + [H], 391
- O-H: Cc1ccc(C(C[O])OP(=O)(O)O)cc1 + [H], 450
- O-H: Cc1ccc(C(CO)OP([O])(=O)O)cc1 + [H], 491